# Electron affinities of radicals (computed, gas phase, 298.15 K, ±0.02 eV)

radical: anion; electron affinity (eV)
CC(=O)OCC(=O)[CH]N(C)C: CC(=O)OCC(=O)[CH-]N(C)C; 1.443
CC(=O)O[CH]C(=O)CN(C)C: CC(=O)O[CH-]C(=O)CN(C)C; 2.081
[CH2]C(=O)OCC(=O)CN(C)C: [CH2-]C(=O)OCC(=O)CN(C)C; 2.113
[C]#Cc1ccc(Cc2ccccc2)o1: [C-]#Cc1ccc(Cc2ccccc2)o1; 2.968